# Proton affinities, calculated (isolated molecules, 298.15 K, machine-learned potential, ±2 kJ/mol)

## NCNC(=O)CCc1ccccc1

| ion formed | atom | proton affinity (kJ/mol) |
| --- | --- | --- |
| [NH3+]CNC(=O)CCc1ccccc1 | N | 951.1 |
| NCNC(=[OH+])CCc1ccccc1 | O | 938.3 |

## NCNC(=O)CN[N+](=O)[O-]

| ion formed | atom | proton affinity (kJ/mol) |
| --- | --- | --- |
| [NH3+]CNC(=O)CN[N+](=O)[O-] | N | 916.4 |
| NCNC(=[OH+])CN[N+](=O)[O-] | O | 901.6 |

## NCNC(=O)CO

| ion formed | atom | proton affinity (kJ/mol) |
| --- | --- | --- |
| [NH3+]CNC(=O)CO | N | 924.4 |
| NCNC(=[OH+])CO | O | 895.7 |